Computed isomers of C10H16ClF3N4O (isolated molecules, 298.15 K, ±1.2 kJ/mol):

isomer                                                    enthalpy above the lowest of these (kJ/mol)
NC[C@@]12CC[C@@]1(Cl)[C@H](/C=N/O)C[C@](N)(C(F)(F)F)N2    0.0
NC[C@@]12CC[C@@]1(Cl)[C@@H](/C=N\O)C[C@](N)(C(F)(F)F)N2   12.1
NC[C@@]12CC[C@@]1(Cl)[C@@H](/C=N/O)C[C@@](N)(C(F)(F)F)N2  21.7
NC[C@@]12CC[C@@]1(Cl)[C@@H](/C=N\O)C[C@@](N)(C(F)(F)F)N2  24.5